A distorted molecule, calculated positions (Å) and forces (kcal/mol/Å, ±0.2). Atoms in the order of the SMILES, hydrogens last

O=C(/C=C\C(O)O)CCO

Energy above the relaxed shape: 81.4 kcal/mol

20
positions, forces
O -0.363 -0.675 0.569 -180.5 -117.6 78.4
C 0.491 -0.118 0.095 200.3 150.1 -48.7
C 0.420 1.306 -0.406 -277.2 -144.7 -5.5
C -0.919 1.658 -0.793 207.2 91.1 13.2
C -2.162 1.102 -0.655 -67.6 -68.2 -46.6
O -3.042 1.941 -1.329 -44.7 -12.3 -10.0
O -2.650 1.032 0.594 31.2 -78.6 111.3
C 1.900 -0.598 0.175 22.9 -111.5 -81.1
C 2.087 -2.092 0.630 -208.4 62.3 20.6
O 1.578 -2.231 1.993 102.7 -30.1 -15.2
H 1.164 1.856 -0.482 151.8 114.8 -22.6
H -0.948 2.681 -1.168 -3.7 -1.5 -2.2
H -2.125 0.116 -1.180 -9.3 0.2 10.2
H -3.927 1.509 -1.189 28.0 20.7 -7.6
H -2.092 0.265 1.142 -45.8 67.9 -53.7
H 2.304 -0.712 -0.889 -16.3 13.8 17.2
H 2.638 -0.020 0.581 28.9 48.5 37.0
H 1.386 -2.722 -0.021 13.2 20.2 13.6
H 2.931 -2.498 0.414 135.2 -47.1 -2.6
H 0.720 -1.933 1.965 -67.7 22.0 -5.9